## Calculated electron affinities of radicals (isolated molecules, 298.15 K, ±0.6 kcal/mol)

radical                 anion                    electron affinity (kcal/mol)
Cc1ccc(C2CCC2CC[O])cc1  Cc1ccc(C2CCC2CC[O-])cc1  51.6
Cc1ccc(C2CCC2[NH])cc1   Cc1ccc(C2CCC2[NH-])cc1   26.5